Reaction enthalpies from bond strengths (calculated, gas phase, 298.15 K, bond dissociation enthalpies in kJ/mol, from a machine-learned potential, ±3 kJ/mol)

CC(=O)Nc1cccc(C=CCC=O)c1 + chlorine (ClCl) -> O=CCl + CC(=O)Nc1cccc(C=CCCl)c1: ΔH -111.2 kJ/mol
  broken: C-C in CC(=O)Nc1cccc(C=CCC=O)c1 266.4, Cl-Cl in chlorine (ClCl) 242.0
  formed: C-Cl in O=CCl 347.1, C-Cl in CC(=O)Nc1cccc(C=CCCl)c1 272.5